## Isomers of C13H11F3O, computed (isolated molecules, 298.15 K, ±0.3 kcal/mol)

isomer,enthalpy above the lowest of these (kcal/mol)
CC#C/C=C\OCc1ccc(C(F)(F)F)cc1,0.5
CC#C/C=C/OCc1ccc(C(F)(F)F)cc1,0.0